Calculated positions (Å) and forces (eV/Å, ±0.009), distorted molecules. Atoms in the order of the SMILES, hydrogens last

C[Si](C)(C)/C=C\C=C\C(F)(F)F

Energy above the relaxed shape: 0.376 eV

Positions:
C1 2.249 0.101 0.227
Si2 1.061 -1.174 -0.382
C3 0.439 -0.763 -2.056
C4 1.874 -2.855 -0.355
C5 -0.438 -1.380 0.788
C6 -1.328 -0.401 1.181
C7 -1.331 0.974 0.632
C8 -2.206 1.885 1.022
C9 -2.207 3.255 0.508
F10 -3.349 3.521 -0.153
F11 -2.057 4.144 1.473
F12 -1.170 3.510 -0.367
H13 3.092 0.118 -0.402
H14 1.776 1.135 0.259
H15 2.563 -0.153 1.284
H16 -0.048 0.192 -2.133
H17 1.263 -0.757 -2.782
H18 -0.310 -1.523 -2.444
H19 1.220 -3.662 -0.746
H20 2.260 -3.129 0.595
H21 2.745 -2.875 -1.086
H22 -0.569 -2.324 1.290
H23 -2.134 -0.634 1.871
H24 -0.537 1.244 -0.022
H25 -3.023 1.667 1.712

Forces:
C1 -1.328 0.990 2.050
Si2 -0.886 -0.814 0.892
C3 -0.543 -1.134 -1.434
C4 0.546 -0.226 -2.469
C5 -0.474 1.817 0.402
C6 0.788 -0.482 -1.134
C7 0.306 -1.568 0.990
C8 -0.799 -0.150 0.348
C9 0.963 0.630 -1.460
F10 0.292 0.146 0.231
F11 -0.333 0.480 0.499
F12 -0.996 -0.453 0.565
H13 1.178 0.169 -0.702
H14 0.654 -1.197 -0.072
H15 -0.226 0.316 -1.156
H16 -0.198 0.507 0.110
H17 -0.108 0.012 0.118
H18 0.854 0.743 0.570
H19 0.127 0.480 0.457
H20 0.262 -0.276 0.948
H21 -0.805 0.165 0.881
H22 -0.019 -0.364 0.031
H23 0.091 0.007 0.036
H24 0.364 0.183 -0.534
H25 0.290 0.018 -0.167

C=CO[C@@H]([SiH3])/C=C\O

Energy above the relaxed shape: 1.093 eV

Positions:
C1 -0.573 1.833 1.527
C2 -1.316 0.808 1.317
O3 -0.861 -0.349 0.669
C4 0.539 -0.459 0.375
Si5 0.836 -2.220 -0.033
C6 0.887 0.441 -0.886
C7 0.060 0.704 -1.857
O8 -1.137 0.182 -2.053
H9 -1.124 2.739 2.075
H10 0.486 1.981 1.390
H11 -2.370 0.753 1.556
H12 1.115 -0.112 1.245
H13 2.110 -2.520 -0.345
H14 -0.050 -2.661 -1.146
H15 0.494 -3.057 1.208
H16 1.962 0.743 -0.870
H17 0.503 1.216 -2.768
H18 -1.450 -0.094 -1.243

Forces:
C1 -0.149 5.087 2.667
C2 -0.340 -2.933 -1.469
O3 -0.970 0.019 0.681
C4 -0.258 2.486 -1.237
Si5 -3.267 -1.482 1.340
C6 2.284 -1.243 3.697
C7 1.858 0.779 -3.268
O8 -0.426 1.111 -2.698
H9 1.361 -2.072 -1.284
H10 -0.114 -0.289 -0.337
H11 0.156 -0.153 -0.132
H12 0.002 -0.115 -0.226
H13 3.098 -0.368 -0.795
H14 0.107 0.229 0.167
H15 0.138 0.481 -0.716
H16 -1.219 0.146 -0.411
H17 -1.009 -0.422 1.176
H18 -1.251 -1.261 2.844